## Calculated bond dissociation enthalpy by substituent (isolated molecules, 298.15 K, ±2 kJ/mol)

{"substituent": "trifluoromethyl", "molecule": "CS(=O)(=O)CC(=O)OCC(F)(F)F", "product": "CS(=O)(=O)CC([O])=O + [CH2]C(F)(F)F", "bond_dissociation_enthalpy_kj_per_mol": 376.0}
{"substituent": "H", "molecule": "COC(=O)CS(C)(=O)=O", "product": "[CH3] + CS(=O)(=O)CC([O])=O", "bond_dissociation_enthalpy_kj_per_mol": 380.0}
{"substituent": "carbamoyl", "molecule": "CS(=O)(=O)CC(=O)OCC(N)=O", "product": "CS(=O)(=O)CC([O])=O + [CH2]C(N)=O", "bond_dissociation_enthalpy_kj_per_mol": 380.6}
{"substituent": "vinyl", "molecule": "C=CCOC(=O)CS(C)(=O)=O", "product": "[CH2]C=C + CS(=O)(=O)CC([O])=O", "bond_dissociation_enthalpy_kj_per_mol": 325.3}
{"substituent": "cyclopropyl", "molecule": "CS(=O)(=O)CC(=O)OCC1CC1", "product": "CS(=O)(=O)CC([O])=O + [CH2]C1CC1", "bond_dissociation_enthalpy_kj_per_mol": 379.5}
{"substituent": "dimethylamino", "molecule": "CN(C)COC(=O)CS(C)(=O)=O", "product": "[CH2]N(C)C + CS(=O)(=O)CC([O])=O", "bond_dissociation_enthalpy_kj_per_mol": 377.6}
{"substituent": "acetyl", "molecule": "CC(=O)COC(=O)CS(C)(=O)=O", "product": "[CH2]C(C)=O + CS(=O)(=O)CC([O])=O", "bond_dissociation_enthalpy_kj_per_mol": 356.8}
{"substituent": "carboxymethyl", "molecule": "CS(=O)(=O)CC(=O)OCCC(=O)O", "product": "CS(=O)(=O)CC([O])=O + [CH2]CC(=O)O", "bond_dissociation_enthalpy_kj_per_mol": 393.0}
{"substituent": "acetoxy", "molecule": "CC(=O)OCOC(=O)CS(C)(=O)=O", "product": "[CH2]OC(C)=O + CS(=O)(=O)CC([O])=O", "bond_dissociation_enthalpy_kj_per_mol": 396.8}
{"substituent": "cyano", "molecule": "CS(=O)(=O)CC(=O)OCC#N", "product": "CS(=O)(=O)CC([O])=O + [CH2]C#N", "bond_dissociation_enthalpy_kj_per_mol": 329.2}
{"substituent": "acetamido", "molecule": "CC(=O)NCOC(=O)CS(C)(=O)=O", "product": "[CH2]NC(C)=O + CS(=O)(=O)CC([O])=O", "bond_dissociation_enthalpy_kj_per_mol": 385.7}
{"substituent": "carboxy", "molecule": "CS(=O)(=O)CC(=O)OCC(=O)O", "product": "CS(=O)(=O)CC([O])=O + [CH2]C(=O)O", "bond_dissociation_enthalpy_kj_per_mol": 358.8}
{"substituent": "ethyl", "molecule": "CCCOC(=O)CS(C)(=O)=O", "product": "[CH2]CC + CS(=O)(=O)CC([O])=O", "bond_dissociation_enthalpy_kj_per_mol": 392.8}
{"substituent": "methylthio", "molecule": "CSCOC(=O)CS(C)(=O)=O", "product": "[CH2]SC + CS(=O)(=O)CC([O])=O", "bond_dissociation_enthalpy_kj_per_mol": 357.3}
{"substituent": "amino", "molecule": "CS(=O)(=O)CC(=O)OCN", "product": "CS(=O)(=O)CC([O])=O + [CH2]N", "bond_dissociation_enthalpy_kj_per_mol": 380.0}
{"substituent": "aminomethyl", "molecule": "CS(=O)(=O)CC(=O)OCCN", "product": "CS(=O)(=O)CC([O])=O + [CH2]CN", "bond_dissociation_enthalpy_kj_per_mol": 397.7}
{"substituent": "bromo", "molecule": "CS(=O)(=O)CC(=O)OCBr", "product": "CS(=O)(=O)CC([O])=O + [CH2]Br", "bond_dissociation_enthalpy_kj_per_mol": 372.2}
{"substituent": "tert-butyl", "molecule": "CC(C)(C)COC(=O)CS(C)(=O)=O", "product": "[CH2]C(C)(C)C + CS(=O)(=O)CC([O])=O", "bond_dissociation_enthalpy_kj_per_mol": 395.0}
{"substituent": "mercapto", "molecule": "CS(=O)(=O)CC(=O)OCS", "product": "CS(=O)(=O)CC([O])=O + [CH2]S", "bond_dissociation_enthalpy_kj_per_mol": 359.4}
{"substituent": "methyl", "molecule": "CCOC(=O)CS(C)(=O)=O", "product": "[CH2]C + CS(=O)(=O)CC([O])=O", "bond_dissociation_enthalpy_kj_per_mol": 389.4}
{"substituent": "formyl", "molecule": "CS(=O)(=O)CC(=O)OCC=O", "product": "CS(=O)(=O)CC([O])=O + [CH2]C=O", "bond_dissociation_enthalpy_kj_per_mol": 347.0}
{"substituent": "nitro", "molecule": "CS(=O)(=O)CC(=O)OC[N+](=O)[O-]", "product": "CS(=O)(=O)CC([O])=O + [CH2][N+](=O)[O-]", "bond_dissociation_enthalpy_kj_per_mol": 373.9}
{"substituent": "phenyl", "molecule": "CS(=O)(=O)CC(=O)OCc1ccccc1", "product": "CS(=O)(=O)CC([O])=O + [CH2]c1ccccc1", "bond_dissociation_enthalpy_kj_per_mol": 335.8}
{"substituent": "ethynyl", "molecule": "C#CCOC(=O)CS(C)(=O)=O", "product": "C#C[CH2] + CS(=O)(=O)CC([O])=O", "bond_dissociation_enthalpy_kj_per_mol": 323.5}
{"substituent": "methoxy", "molecule": "COCOC(=O)CS(C)(=O)=O", "product": "[CH2]OC + CS(=O)(=O)CC([O])=O", "bond_dissociation_enthalpy_kj_per_mol": 392.1}
{"substituent": "isopropyl", "molecule": "CC(C)COC(=O)CS(C)(=O)=O", "product": "[CH2]C(C)C + CS(=O)(=O)CC([O])=O", "bond_dissociation_enthalpy_kj_per_mol": 394.9}
{"substituent": "hydroxy", "molecule": "CS(=O)(=O)CC(=O)OCO", "product": "CS(=O)(=O)CC([O])=O + [CH2]O", "bond_dissociation_enthalpy_kj_per_mol": 400.1}
{"substituent": "benzyl", "molecule": "CS(=O)(=O)CC(=O)OCCc1ccccc1", "product": "CS(=O)(=O)CC([O])=O + [CH2]Cc1ccccc1", "bond_dissociation_enthalpy_kj_per_mol": 397.3}
{"substituent": "cyanomethyl", "molecule": "CS(=O)(=O)CC(=O)OCCC#N", "product": "CS(=O)(=O)CC([O])=O + [CH2]CC#N", "bond_dissociation_enthalpy_kj_per_mol": 389.0}
{"substituent": "methoxycarbonyl", "molecule": "COC(=O)COC(=O)CS(C)(=O)=O", "product": "[CH2]C(=O)OC + CS(=O)(=O)CC([O])=O", "bond_dissociation_enthalpy_kj_per_mol": 360.9}
{"substituent": "chloro", "molecule": "CS(=O)(=O)CC(=O)OCCl", "product": "CS(=O)(=O)CC([O])=O + [CH2]Cl", "bond_dissociation_enthalpy_kj_per_mol": 370.3}
{"substituent": "hydroxymethyl", "molecule": "CS(=O)(=O)CC(=O)OCCO", "product": "CS(=O)(=O)CC([O])=O + [CH2]CO", "bond_dissociation_enthalpy_kj_per_mol": 401.7}
{"substituent": "methylsulfonyl", "molecule": "CS(=O)(=O)COC(=O)CS(C)(=O)=O", "product": "[CH2]S(C)(=O)=O + CS(=O)(=O)CC([O])=O", "bond_dissociation_enthalpy_kj_per_mol": 388.8}
{"substituent": "fluoro", "molecule": "CS(=O)(=O)CC(=O)OCF", "product": "CS(=O)(=O)CC([O])=O + [CH2]F", "bond_dissociation_enthalpy_kj_per_mol": 402.3}

{"substituent": "acetoxy", "molecule": "CC(=O)OCC(=O)c1cccc(Cl)c1", "product": "CC(=O)OCC(=O)c1cc[c]c(Cl)c1 + [H]", "bond_dissociation_enthalpy_kj_per_mol": 479.8}
{"substituent": "methylthio", "molecule": "CSCC(=O)c1cccc(Cl)c1", "product": "CSCC(=O)c1cc[c]c(Cl)c1 + [H]", "bond_dissociation_enthalpy_kj_per_mol": 479.5}
{"substituent": "ethynyl", "molecule": "C#CCC(=O)c1cccc(Cl)c1", "product": "C#CCC(=O)c1cc[c]c(Cl)c1 + [H]", "bond_dissociation_enthalpy_kj_per_mol": 479.5}
{"substituent": "carbamoyl", "molecule": "NC(=O)CC(=O)c1cccc(Cl)c1", "product": "NC(=O)CC(=O)c1cc[c]c(Cl)c1 + [H]", "bond_dissociation_enthalpy_kj_per_mol": 479.5}
{"substituent": "nitro", "molecule": "O=C(C[N+](=O)[O-])c1cccc(Cl)c1", "product": "O=C(C[N+](=O)[O-])c1cc[c]c(Cl)c1 + [H]", "bond_dissociation_enthalpy_kj_per_mol": 480.6}
{"substituent": "H", "molecule": "CC(=O)c1cccc(Cl)c1", "product": "CC(=O)c1cc[c]c(Cl)c1 + [H]", "bond_dissociation_enthalpy_kj_per_mol": 479.6}
{"substituent": "formyl", "molecule": "O=CCC(=O)c1cccc(Cl)c1", "product": "O=CCC(=O)c1cc[c]c(Cl)c1 + [H]", "bond_dissociation_enthalpy_kj_per_mol": 479.8}
{"substituent": "cyclopropyl", "molecule": "O=C(CC1CC1)c1cccc(Cl)c1", "product": "O=C(CC1CC1)c1cc[c]c(Cl)c1 + [H]", "bond_dissociation_enthalpy_kj_per_mol": 479.4}
{"substituent": "mercapto", "molecule": "O=C(CS)c1cccc(Cl)c1", "product": "O=C(CS)c1cc[c]c(Cl)c1 + [H]", "bond_dissociation_enthalpy_kj_per_mol": 479.6}
{"substituent": "methoxy", "molecule": "COCC(=O)c1cccc(Cl)c1", "product": "COCC(=O)c1cc[c]c(Cl)c1 + [H]", "bond_dissociation_enthalpy_kj_per_mol": 479.2}
{"substituent": "dimethylamino", "molecule": "CN(C)CC(=O)c1cccc(Cl)c1", "product": "CN(C)CC(=O)c1cc[c]c(Cl)c1 + [H]", "bond_dissociation_enthalpy_kj_per_mol": 478.7}
{"substituent": "amino", "molecule": "NCC(=O)c1cccc(Cl)c1", "product": "NCC(=O)c1cc[c]c(Cl)c1 + [H]", "bond_dissociation_enthalpy_kj_per_mol": 479.6}
{"substituent": "carboxy", "molecule": "O=C(O)CC(=O)c1cccc(Cl)c1", "product": "O=C(O)CC(=O)c1cc[c]c(Cl)c1 + [H]", "bond_dissociation_enthalpy_kj_per_mol": 480.3}
{"substituent": "acetamido", "molecule": "CC(=O)NCC(=O)c1cccc(Cl)c1", "product": "CC(=O)NCC(=O)c1cc[c]c(Cl)c1 + [H]", "bond_dissociation_enthalpy_kj_per_mol": 480.0}
{"substituent": "acetyl", "molecule": "CC(=O)CC(=O)c1cccc(Cl)c1", "product": "CC(=O)CC(=O)c1cc[c]c(Cl)c1 + [H]", "bond_dissociation_enthalpy_kj_per_mol": 479.4}
{"substituent": "methoxycarbonyl", "molecule": "COC(=O)CC(=O)c1cccc(Cl)c1", "product": "COC(=O)CC(=O)c1cc[c]c(Cl)c1 + [H]", "bond_dissociation_enthalpy_kj_per_mol": 479.8}
{"substituent": "hydroxy", "molecule": "O=C(CO)c1cccc(Cl)c1", "product": "O=C(CO)c1cc[c]c(Cl)c1 + [H]", "bond_dissociation_enthalpy_kj_per_mol": 479.9}
{"substituent": "fluoro", "molecule": "O=C(CF)c1cccc(Cl)c1", "product": "O=C(CF)c1cc[c]c(Cl)c1 + [H]", "bond_dissociation_enthalpy_kj_per_mol": 479.7}
{"substituent": "bromo", "molecule": "O=C(CBr)c1cccc(Cl)c1", "product": "O=C(CBr)c1cc[c]c(Cl)c1 + [H]", "bond_dissociation_enthalpy_kj_per_mol": 479.8}
{"substituent": "vinyl", "molecule": "C=CCC(=O)c1cccc(Cl)c1", "product": "C=CCC(=O)c1cc[c]c(Cl)c1 + [H]", "bond_dissociation_enthalpy_kj_per_mol": 479.6}
{"substituent": "phenyl", "molecule": "O=C(Cc1ccccc1)c1cccc(Cl)c1", "product": "O=C(Cc1ccccc1)c1cc[c]c(Cl)c1 + [H]", "bond_dissociation_enthalpy_kj_per_mol": 479.3}
{"substituent": "benzyl", "molecule": "O=C(CCc1ccccc1)c1cccc(Cl)c1", "product": "O=C(CCc1ccccc1)c1cc[c]c(Cl)c1 + [H]", "bond_dissociation_enthalpy_kj_per_mol": 479.1}
{"substituent": "chloro", "molecule": "O=C(CCl)c1cccc(Cl)c1", "product": "O=C(CCl)c1cc[c]c(Cl)c1 + [H]", "bond_dissociation_enthalpy_kj_per_mol": 479.8}
{"substituent": "aminomethyl", "molecule": "NCCC(=O)c1cccc(Cl)c1", "product": "NCCC(=O)c1cc[c]c(Cl)c1 + [H]", "bond_dissociation_enthalpy_kj_per_mol": 479.5}
{"substituent": "methyl", "molecule": "CCC(=O)c1cccc(Cl)c1", "product": "CCC(=O)c1cc[c]c(Cl)c1 + [H]", "bond_dissociation_enthalpy_kj_per_mol": 479.5}
{"substituent": "tert-butyl", "molecule": "CC(C)(C)CC(=O)c1cccc(Cl)c1", "product": "CC(C)(C)CC(=O)c1cc[c]c(Cl)c1 + [H]", "bond_dissociation_enthalpy_kj_per_mol": 479.4}
{"substituent": "methylsulfonyl", "molecule": "CS(=O)(=O)CC(=O)c1cccc(Cl)c1", "product": "CS(=O)(=O)CC(=O)c1cc[c]c(Cl)c1 + [H]", "bond_dissociation_enthalpy_kj_per_mol": 480.0}
{"substituent": "cyano", "molecule": "N#CCC(=O)c1cccc(Cl)c1", "product": "N#CCC(=O)c1cc[c]c(Cl)c1 + [H]", "bond_dissociation_enthalpy_kj_per_mol": 480.4}
{"substituent": "trifluoromethyl", "molecule": "O=C(CC(F)(F)F)c1cccc(Cl)c1", "product": "O=C(CC(F)(F)F)c1cc[c]c(Cl)c1 + [H]", "bond_dissociation_enthalpy_kj_per_mol": 480.3}
{"substituent": "hydroxymethyl", "molecule": "O=C(CCO)c1cccc(Cl)c1", "product": "O=C(CCO)c1cc[c]c(Cl)c1 + [H]", "bond_dissociation_enthalpy_kj_per_mol": 479.8}
{"substituent": "isopropyl", "molecule": "CC(C)CC(=O)c1cccc(Cl)c1", "product": "CC(C)CC(=O)c1cc[c]c(Cl)c1 + [H]", "bond_dissociation_enthalpy_kj_per_mol": 479.4}
{"substituent": "ethyl", "molecule": "CCCC(=O)c1cccc(Cl)c1", "product": "CCCC(=O)c1cc[c]c(Cl)c1 + [H]", "bond_dissociation_enthalpy_kj_per_mol": 479.5}

{"substituent": "hydroxymethyl", "molecule": "CN(C=O)CCO", "product": "CN([CH]CO)C=O + [H]", "bond_dissociation_enthalpy_kj_per_mol": 398.2}
{"substituent": "methoxymethyl", "molecule": "COCCN(C)C=O", "product": "COC[CH]N(C)C=O + [H]", "bond_dissociation_enthalpy_kj_per_mol": 392.4}
{"substituent": "4-pyridyl", "molecule": "CN(C=O)Cc1ccncc1", "product": "CN([CH]c1ccncc1)C=O + [H]", "bond_dissociation_enthalpy_kj_per_mol": 361.1}
{"substituent": "phenyl", "molecule": "CN(C=O)Cc1ccccc1", "product": "CN([CH]c1ccccc1)C=O + [H]", "bond_dissociation_enthalpy_kj_per_mol": 361.2}
{"substituent": "bromo", "molecule": "CN(C=O)CBr", "product": "CN([CH]Br)C=O + [H]", "bond_dissociation_enthalpy_kj_per_mol": 403.1}
{"substituent": "methoxycarbonyl", "molecule": "COC(=O)CN(C)C=O", "product": "COC(=O)[CH]N(C)C=O + [H]", "bond_dissociation_enthalpy_kj_per_mol": 362.7}
{"substituent": "carboxy", "molecule": "CN(C=O)CC(=O)O", "product": "CN([CH]C(=O)O)C=O + [H]", "bond_dissociation_enthalpy_kj_per_mol": 361.0}
{"substituent": "isopropyl", "molecule": "CC(C)CN(C)C=O", "product": "CC(C)[CH]N(C)C=O + [H]", "bond_dissociation_enthalpy_kj_per_mol": 395.2}
{"substituent": "4-nitrophenyl", "molecule": "CN(C=O)Cc1ccc([N+](=O)[O-])cc1", "product": "CN([CH]c1ccc([N+](=O)[O-])cc1)C=O + [H]", "bond_dissociation_enthalpy_kj_per_mol": 357.1}
{"substituent": "vinyl", "molecule": "C=CCN(C)C=O", "product": "C=C[CH]N(C)C=O + [H]", "bond_dissociation_enthalpy_kj_per_mol": 348.3}
{"substituent": "4-methoxyphenyl", "molecule": "COc1ccc(CN(C)C=O)cc1", "product": "COc1ccc([CH]N(C)C=O)cc1 + [H]", "bond_dissociation_enthalpy_kj_per_mol": 360.9}
{"substituent": "allyl", "molecule": "C=CCCN(C)C=O", "product": "C=CC[CH]N(C)C=O + [H]", "bond_dissociation_enthalpy_kj_per_mol": 391.6}
{"substituent": "propynyl", "molecule": "CC#CCN(C)C=O", "product": "CC#C[CH]N(C)C=O + [H]", "bond_dissociation_enthalpy_kj_per_mol": 341.9}
{"substituent": "aminomethyl", "molecule": "CN(C=O)CCN", "product": "CN([CH]CN)C=O + [H]", "bond_dissociation_enthalpy_kj_per_mol": 394.6}
{"substituent": "4-chlorophenyl", "molecule": "CN(C=O)Cc1ccc(Cl)cc1", "product": "CN([CH]c1ccc(Cl)cc1)C=O + [H]", "bond_dissociation_enthalpy_kj_per_mol": 360.8}
{"substituent": "4-(trifluoromethyl)phenyl", "molecule": "CN(C=O)Cc1ccc(C(F)(F)F)cc1", "product": "CN([CH]c1ccc(C(F)(F)F)cc1)C=O + [H]", "bond_dissociation_enthalpy_kj_per_mol": 361.2}
{"substituent": "fluoromethyl", "molecule": "CN(C=O)CCF", "product": "CN([CH]CF)C=O + [H]", "bond_dissociation_enthalpy_kj_per_mol": 390.4}
{"substituent": "acetamido", "molecule": "CC(=O)NCN(C)C=O", "product": "CC(=O)N[CH]N(C)C=O + [H]", "bond_dissociation_enthalpy_kj_per_mol": 381.1}
{"substituent": "4-fluorophenyl", "molecule": "CN(C=O)Cc1ccc(F)cc1", "product": "CN([CH]c1ccc(F)cc1)C=O + [H]", "bond_dissociation_enthalpy_kj_per_mol": 363.2}
{"substituent": "methylsulfonyl", "molecule": "CN(C=O)CS(C)(=O)=O", "product": "CN([CH]S(C)(=O)=O)C=O + [H]", "bond_dissociation_enthalpy_kj_per_mol": 405.5}
{"substituent": "cyclobutyl", "molecule": "CN(C=O)CC1CCC1", "product": "CN([CH]C1CCC1)C=O + [H]", "bond_dissociation_enthalpy_kj_per_mol": 390.9}
{"substituent": "chloro", "molecule": "CN(C=O)CCl", "product": "CN([CH]Cl)C=O + [H]", "bond_dissociation_enthalpy_kj_per_mol": 405.7}
{"substituent": "difluoromethyl", "molecule": "CN(C=O)CC(F)F", "product": "CN([CH]C(F)F)C=O + [H]", "bond_dissociation_enthalpy_kj_per_mol": 396.2}
{"substituent": "fluoro", "molecule": "CN(C=O)CF", "product": "CN([CH]F)C=O + [H]", "bond_dissociation_enthalpy_kj_per_mol": 414.9}
{"substituent": "mercapto", "molecule": "CN(C=O)CS", "product": "CN([CH]S)C=O + [H]", "bond_dissociation_enthalpy_kj_per_mol": 389.4}
{"substituent": "ethynyl", "molecule": "C#CCN(C)C=O", "product": "C#C[CH]N(C)C=O + [H]", "bond_dissociation_enthalpy_kj_per_mol": 341.2}
{"substituent": "methyl", "molecule": "CCN(C)C=O", "product": "C[CH]N(C)C=O + [H]", "bond_dissociation_enthalpy_kj_per_mol": 390.3}
{"substituent": "tert-butyl", "molecule": "CN(C=O)CC(C)(C)C", "product": "CN([CH]C(C)(C)C)C=O + [H]", "bond_dissociation_enthalpy_kj_per_mol": 404.6}
{"substituent": "methylsulfinyl", "molecule": "CN(C=O)CS(C)=O", "product": "CN([CH]S(C)=O)C=O + [H]", "bond_dissociation_enthalpy_kj_per_mol": 398.0}
{"substituent": "2-oxopropyl", "molecule": "CC(=O)CCN(C)C=O", "product": "CC(=O)C[CH]N(C)C=O + [H]", "bond_dissociation_enthalpy_kj_per_mol": 394.4}
{"substituent": "benzyl", "molecule": "CN(C=O)CCc1ccccc1", "product": "CN([CH]Cc1ccccc1)C=O + [H]", "bond_dissociation_enthalpy_kj_per_mol": 402.2}
{"substituent": "trifluoromethyl", "molecule": "CN(C=O)CC(F)(F)F", "product": "CN([CH]C(F)(F)F)C=O + [H]", "bond_dissociation_enthalpy_kj_per_mol": 396.5}
{"substituent": "carboxymethyl", "molecule": "CN(C=O)CCC(=O)O", "product": "CN([CH]CC(=O)O)C=O + [H]", "bond_dissociation_enthalpy_kj_per_mol": 399.7}
{"substituent": "chloromethyl", "molecule": "CN(C=O)CCCl", "product": "CN([CH]CCl)C=O + [H]", "bond_dissociation_enthalpy_kj_per_mol": 384.0}
{"substituent": "isopropenyl", "molecule": "C=C(C)CN(C)C=O", "product": "C=C(C)[CH]N(C)C=O + [H]", "bond_dissociation_enthalpy_kj_per_mol": 357.4}
{"substituent": "2-thienyl", "molecule": "CN(C=O)Cc1cccs1", "product": "CN([CH]c1cccs1)C=O + [H]", "bond_dissociation_enthalpy_kj_per_mol": 347.0}
{"substituent": "cyclopropyl", "molecule": "CN(C=O)CC1CC1", "product": "CN([CH]C1CC1)C=O + [H]", "bond_dissociation_enthalpy_kj_per_mol": 386.5}
{"substituent": "methylthio", "molecule": "CSCN(C)C=O", "product": "CS[CH]N(C)C=O + [H]", "bond_dissociation_enthalpy_kj_per_mol": 385.3}
{"substituent": "dimethylamino", "molecule": "CN(C)CN(C)C=O", "product": "CN(C)[CH]N(C)C=O + [H]", "bond_dissociation_enthalpy_kj_per_mol": 388.4}
{"substituent": "2-furyl", "molecule": "CN(C=O)Cc1ccco1", "product": "CN([CH]c1ccco1)C=O + [H]", "bond_dissociation_enthalpy_kj_per_mol": 344.3}